**Bond dissociation enthalpy by substituent (computed, gas phase, 298.15 K, from a machine-learned potential, ±3 kJ/mol)**

substituent     molecule                             product                                      bond dissociation enthalpy (kJ/mol)
methoxy         COCNC(=O)c1cccc(C(F)(F)F)c1          COCNC(=O)c1cc[c]c(C(F)(F)F)c1 + [H]          478.6
carbamoyl       NC(=O)CNC(=O)c1cccc(C(F)(F)F)c1      NC(=O)CNC(=O)c1cc[c]c(C(F)(F)F)c1 + [H]      477.5
methylsulfonyl  CS(=O)(=O)CNC(=O)c1cccc(C(F)(F)F)c1  CS(=O)(=O)CNC(=O)c1cc[c]c(C(F)(F)F)c1 + [H]  478.8
methyl          CCNC(=O)c1cccc(C(F)(F)F)c1           CCNC(=O)c1cc[c]c(C(F)(F)F)c1 + [H]           478.5
chloro          O=C(NCCl)c1cccc(C(F)(F)F)c1          O=C(NCCl)c1cc[c]c(C(F)(F)F)c1 + [H]          478.9